Computed heats of reaction (isolated molecules, 298.15 K, ±4 kJ/mol):

reaction: reaction enthalpy (kJ/mol) | ΔG (kJ/mol)
C=CC(OCC=CCC(=O)O)C(F)(F)F + Cl ⇌ C=CC(OCC(Cl)CCC(=O)O)C(F)(F)F: -61.4 | -18.2
C=CC(OCC=CCC(=O)O)C(F)(F)F + C=CC=C ⇌ C=CC(OCC1CC=CCC1CC(=O)O)C(F)(F)F: -162.8 | -98.1